## Conformers of COC(CF)(C[N+](=O)[O-])OC (computed, gas phase, atoms numbered as in the SMILES, hydrogens last, from a machine-learned potential, ±0.4 kJ/mol)

{"conformer": "1", "shape": "C1-O2-C3-C4 52°; O2-C3-C4-F5 53°; O2-C3-C6-N7 168°; C3-C6-N7-O8 76°; O2-C3-O10-C11 -53°", "energy_above_the_lowest_kj_per_mol": 0.00}
{"conformer": "2", "shape": "C1-O2-C3-C4 178°; O2-C3-C4-F5 -176°; O2-C3-C6-N7 100°; C3-C6-N7-O8 -79°; O2-C3-O10-C11 62°", "energy_above_the_lowest_kj_per_mol": 14.92}
{"conformer": "3", "shape": "C1-O2-C3-C4 -170°; O2-C3-C4-F5 -168°; O2-C3-C6-N7 44°; C3-C6-N7-O8 -107°; O2-C3-O10-C11 -166°", "energy_above_the_lowest_kj_per_mol": 17.08}
{"conformer": "4", "shape": "C1-O2-C3-C4 179°; O2-C3-C4-F5 -73°; O2-C3-C6-N7 -105°; C3-C6-N7-O8 -99°; O2-C3-O10-C11 -57°", "energy_above_the_lowest_kj_per_mol": 19.23}
{"conformer": "5", "shape": "C1-O2-C3-C4 58°; O2-C3-C4-F5 -78°; O2-C3-C6-N7 -60°; C3-C6-N7-O8 114°; O2-C3-O10-C11 170°", "energy_above_the_lowest_kj_per_mol": 23.73}